Vibrations, calculated (gas phase, harmonic):

**FC(F)(F)O[C@]1(Cc2cccnc2)CCN[C@H]1Cc1ccccc1, C18H19F3N2O**

Harmonic vibrations (cm^-1): 22, 28, 32, 40, 51, 64, 82, 93, 116, 123, 138, 172, 195, 224, 231, 278, 330, 353, 377, 405, 407, 412, 426, 454, 481, 497, 526, 550, 583, 598, 626, 629, 633, 657, 673, 712, 714, 730, 756, 769, 787, 819, 833, 854, 860, 861, 880, 907, 933, 949, 958, 967, 976, 989, 1006, 1007, 1018, 1019, 1045, 1050, 1052, 1062, 1074, 1096, 1104, 1131, 1140, 1164, 1174, 1177, 1185, 1199, 1209, 1224, 1231, 1235, 1249, 1253, 1258, 1268, 1291, 1319, 1325, 1333, 1343, 1353, 1363, 1374, 1380, 1395, 1407, 1450, 1460, 1485, 1487, 1491, 1505, 1515, 1532, 1540, 1621, 1632, 1642, 1653, 2976, 3038, 3043, 3059, 3075, 3098, 3104, 3113, 3145, 3150, 3167, 3176, 3176, 3187, 3190, 3195, 3207, 3208, 3568
Zero-point energy: 910 kJ/mol
Entropy at 298.15 K (vibrations below 60 cm^-1 counted as 60): 627.3 J/(mol K)
Rotational constants (GHz): 0.433, 0.138, 0.119

**FC(F)(F)O[C@]1(Cc2cccnc2)CCN[C@@H]1Cc1ccccc1, C18H19F3N2O**

Harmonic vibrations (cm^-1): 19, 27, 38, 51, 57, 60, 74, 86, 103, 138, 167, 190, 201, 226, 252, 275, 290, 336, 366, 400, 408, 412, 453, 458, 464, 484, 529, 584, 589, 607, 624, 629, 643, 668, 697, 713, 728, 737, 755, 788, 800, 818, 822, 828, 848, 869, 875, 913, 941, 948, 962, 969, 978, 997, 1004, 1007, 1008, 1018, 1044, 1051, 1052, 1061, 1067, 1099, 1108, 1130, 1139, 1146, 1156, 1172, 1178, 1193, 1204, 1215, 1232, 1239, 1247, 1256, 1266, 1285, 1296, 1308, 1318, 1336, 1344, 1352, 1365, 1370, 1377, 1380, 1404, 1461, 1470, 1484, 1488, 1501, 1502, 1516, 1524, 1534, 1621, 1631, 1642, 1654, 3007, 3041, 3049, 3059, 3075, 3099, 3116, 3122, 3145, 3152, 3173, 3176, 3178, 3188, 3190, 3195, 3205, 3210, 3506
Zero-point energy: 911 kJ/mol
Entropy at 298.15 K (vibrations below 60 cm^-1 counted as 60): 626.1 J/(mol K)
Rotational constants (GHz): 0.327, 0.193, 0.139